# Computed reaction energies (gas phase, 298.15 K, from a machine-learned potential, ±3 kJ/mol)

reaction: type | heat of reaction (kJ/mol) | ΔG (kJ/mol)
NCc1ccc(CO)nc1 + chlorine (ClCl) → NCc1ccc(C(O)Cl)nc1 + hydrogen chloride (Cl): chlorination of a saturated carbon | -141 | -137
NCc1ccc(CO)nc1 + nitric acid (O[N+](=O)[O-]) → NCc1cnc(CO)c([N+](=O)[O-])c1 + water (O): nitration of the aromatic ring with nitric acid | -111 | -103
NCc1ccc(Cc2ccccc2)cn1 + methane (C) → methylamine (CN) + Cc1ccc(Cc2ccccc2)cn1: exchange of groups with methane | 19 | 8
NCc1ccc(Cc2ccccc2)cn1 + chlorine (ClCl) → NCc1ccc(Cc2ccccc2)c(Cl)n1 + hydrogen chloride (Cl): chlorination of the aromatic ring | -132 | -130
NCc1ccc(Cc2ccccc2)nc1 + chlorine (ClCl) → NCc1ccc(Cc2ccc(Cl)cc2)nc1 + hydrogen chloride (Cl): chlorination of the aromatic ring | -124 | -121
NCc1ccc(Cc2ccccc2)nc1 + chlorine (ClCl) → NCc1ccc(Cc2ccccc2Cl)nc1 + hydrogen chloride (Cl): chlorination of the aromatic ring | -126 | -122
NCc1ccc(F)nc1 + methane (C) → methylamine (CN) + Cc1ccc(F)nc1: exchange of groups with methane | 18 | 8
NCc1ccc(F)nc1 + chlorine (ClCl) → NCc1cnc(F)cc1Cl + hydrogen chloride (Cl): chlorination of the aromatic ring | -121 | -117
NCc1ccc(N)nc1 + methane (C) → methylamine (CN) + Cc1ccc(N)nc1: exchange of groups with methane | 18 | 9
NCc1ccc(N)nc1 + nitric acid (O[N+](=O)[O-]) → NCc1cnc(N)cc1[N+](=O)[O-] + water (O): nitration of the aromatic ring with nitric acid | -116 | -108
NCc1ccc(O)nc1 + chlorine (ClCl) → NCc1cnc(O)cc1Cl + hydrogen chloride (Cl): chlorination of the aromatic ring | -126 | -122
NCc1ccc(O)nc1 + chlorine (ClCl) → NC(Cl)c1ccc(O)nc1 + hydrogen chloride (Cl): chlorination of a saturated carbon | -144 | -139
NCc1ccc(S)cn1 + nitric acid (O[N+](=O)[O-]) → NCc1cc([N+](=O)[O-])c(S)cn1 + water (O): nitration of the aromatic ring with nitric acid | -108 | -99
NCc1ccc([N+](=O)[O-])cn1 + chlorine (ClCl) → NC(Cl)c1ccc([N+](=O)[O-])cn1 + hydrogen chloride (Cl): chlorination of a saturated carbon | -141 | -137